Geometry (computed, isolated molecules, Å, at the energy minimum)

19
C6H10O2S
C -2.0346 -1.8025 1.1378
H 2.1036 -1.5663 0.1374
H -2.9388 -1.3354 0.7289
C -1.1502 -2.1852 -0.0270
C 0.0530 -1.7031 -0.1771
H 0.5969 0.4112 -1.6839
H -2.3482 -2.7083 1.6580
O -0.4495 1.3308 0.7234
O -1.4117 -0.9825 2.0831
H -1.1202 -0.1667 1.6466
C 1.0825 2.9164 -0.6914
H 0.3398 2.8045 -1.4788
C 1.3411 0.2466 -0.9049
H 0.8572 3.7886 -0.0840
C 1.2186 -1.1158 -0.2942
H 2.3420 0.4476 -1.2875
H -1.5619 -2.8624 -0.7674
H 2.0875 2.9966 -1.1025
S 0.9928 1.4857 0.3835

Structure: C[S@@](=O)CC=C=CCO

16
C5H8OS2
H 2.7913 0.9374 0.4372
H 0.1808 -0.1048 1.9746
H -3.4219 -1.1868 0.6139
C -2.4093 -1.2507 0.2394
C -0.0538 1.4416 0.3939
H -1.0627 -1.7577 -1.5569
C 2.3111 0.2297 -0.2366
C -0.4443 0.2137 1.1489
C -1.4434 -0.5384 0.7552
H 0.5314 2.1483 0.9824
O 0.2301 -0.0390 -1.8170
S -2.1810 -2.3579 -1.1157
H 1.9313 -0.6382 0.2972
S 0.9500 1.0342 -1.0864
H -0.9198 1.9524 -0.0226
H 3.0103 -0.0839 -1.0074

Structure: C[S@@](=O)CC=C=CS

21
C6H10O3S2
C -0.3494 0.8285 1.6890
H 0.0972 -0.9410 -1.6034
O -1.5896 -0.9373 0.2341
H 0.9608 -2.4334 -1.1374
O -2.0137 -0.8688 2.6848
H 3.4846 0.3835 -0.3206
H -3.9807 0.3771 1.0874
S 2.4517 -0.8156 -2.0483
H 1.3637 1.7073 -0.9886
H -0.2672 1.2980 2.6598
H -2.8719 1.5265 0.2804
H 2.4329 -0.8816 0.3586
H -3.1401 1.6188 2.0546
C 2.5005 -0.0822 -0.3775
O 2.2560 0.3233 -2.9789
C 0.8736 -1.6472 -1.8861
S -1.7672 -0.1939 1.4461
C 0.5471 0.9143 0.7427
C 1.4207 0.9392 -0.2255
C -3.0719 0.9663 1.1887
H 0.6627 -2.0818 -2.8598

Structure: C[S@@](=O)CC=C=CS(C)(=O)=O

25
C11H11ClOS
H -1.6300 -0.9946 4.7814
H -0.4046 -1.8573 3.7873
H 0.1065 -0.6629 5.0089
C -1.7157 0.1349 -0.3580
C 2.7328 0.6725 -2.8321
H 2.0556 0.1033 -4.7827
H -0.2395 -0.4098 -3.9993
S -0.7026 0.3875 3.0639
H -1.6481 -1.3687 1.7755
Cl 4.3380 1.0294 -3.3778
H 0.8899 0.6430 0.0018
H -2.7001 1.4252 0.9294
C -1.9999 -0.3695 2.0321
H -2.9019 -0.4274 2.6437
C 0.5044 -0.0602 -3.2954
C 1.7882 0.2256 -3.7438
C 0.1598 0.1026 -1.9532
O 0.5594 0.2846 2.2927
H -1.8428 -0.7414 -2.2217
H 3.1727 1.1658 -0.7930
C 1.1321 0.5445 -1.0495
C -2.1958 0.4722 0.8110
C -0.6623 -0.9256 4.2873
C 2.4164 0.8308 -1.4873
C -1.2123 -0.2045 -1.5211

Structure: C[S@@](=O)CC=C=Cc1ccc(Cl)cc1

26
C9H16S
H -0.3595 -0.5337 2.3059
H 0.8725 -1.2061 -1.1555
S -3.4297 0.4484 -2.4563
H 1.7947 -1.6793 2.4496
H 2.3866 -0.3152 -0.9720
H -1.0893 -0.0856 -2.5395
C 1.8218 0.8653 1.4408
C 1.1830 -0.3773 0.8244
H -0.7167 -1.4032 0.8189
H -4.2783 0.2352 -0.2267
C 1.8870 -1.6198 1.3641
C 1.3321 -0.3303 -0.6931
C -3.3197 0.3964 -0.7038
H 2.8913 0.8843 1.2280
C -1.7108 0.7403 -2.8767
H 2.9489 -1.5997 1.1156
H 1.4565 -2.5268 0.9375
H -1.3615 1.6682 -2.4291
C -1.1610 0.6736 0.7543
C -2.2339 0.5397 0.0138
H -1.6652 0.8155 -3.9599
H -0.8879 1.6700 1.0890
C -0.3024 -0.4738 1.2141
H 1.3895 1.7819 1.0395
H 0.8577 0.5594 -1.1076
H 1.6942 0.8725 2.5246

Structure: CSC=C=CCC(C)(C)C

24
C9H14S
H -0.9861 2.6357 3.2701
C -0.0698 -0.7916 -1.2807
H 1.9491 1.2181 1.0802
H 1.6860 -3.2711 -0.6182
H 0.0585 -3.0671 0.0621
H -2.3066 3.1182 -1.1042
C 0.1885 -2.1701 -1.9279
C 0.9845 0.7985 1.3545
H 1.9929 -0.8022 -0.6059
H -0.5982 2.9633 -0.6330
C -0.8908 2.4115 2.2151
S -2.0906 3.2358 1.2301
H 0.9431 -2.1013 -2.7098
H -1.6962 1.5765 -0.4622
H -0.6667 -2.7243 -2.3068
C 0.8122 -2.6239 -0.5903
C 0.0471 1.6078 1.7813
C 0.8278 -0.6899 1.1996
H 0.0589 0.1007 -1.8897
C -1.6164 2.6591 -0.4009
C 1.0184 -1.1338 -0.2379
H 1.5666 -1.1950 1.8291
H -1.0515 -0.7624 -0.8044
H -0.1607 -0.9924 1.5497

Structure: CSC=C=CCC1CCC1